Distorted molecules, calculated positions (Å), relaxed positions (Å), forces (kJ/mol/Å, ±0.9) and work on the way back, half of force times distance (kJ/mol). Atoms in the order of the SMILES, hydrogens last

CSCOC(=O)OCC(C)C:

atom	x (Å)	y (Å)	z (Å)	x0 (Å)	y0 (Å)	z0 (Å)	Fx (kJ/mol/Å)	Fy (kJ/mol/Å)	Fz (kJ/mol/Å)	work (kJ/mol)
C1	0.900	0.255	4.027	0.900	0.255	4.027	-0.8	3.2	-0.7	0.0
S2	2.068	-0.381	2.812	2.068	-0.381	2.812	1.5	-1.2	-1.0	0.0
C3	2.335	1.126	1.887	2.335	1.126	1.887	-0.6	1.6	-0.1	0.0
O4	1.189	1.522	1.129	1.189	1.522	1.129	0.9	0.8	2.5	0.0
C5	1.063	0.895	-0.049	1.063	0.895	-0.049	3.2	-2.6	-1.9	0.0
O6	1.881	0.170	-0.548	1.881	0.170	-0.548	-2.9	1.2	0.6	0.0
O7	-0.113	1.237	-0.563	-0.113	1.237	-0.563	-2.0	1.0	-2.2	0.0
C8	-0.416	0.627	-1.832	-0.416	0.627	-1.832	-9.1	-0.9	8.9	0.0
C9	-0.943	-0.787	-1.672	-0.943	-0.787	-1.672	26.0	-27.9	-93.4	0.0
C10	-1.200	-1.373	-3.055	-1.200	-1.373	-3.055	33.4	1.2	-29.8	0.0
C11	-2.222	-0.856	-0.916	-2.204	-0.812	-0.819	97.4	190.9	403.2	24.6
H12	1.370	1.008	4.657	1.370	1.008	4.657	0.0	0.6	-0.1	0.0
H13	0.594	-0.584	4.644	0.594	-0.584	4.644	-0.8	-2.0	1.1	0.0
H14	0.027	0.672	3.532	0.027	0.672	3.532	0.5	-1.0	0.5	0.0
H15	3.183	0.959	1.229	3.183	0.959	1.229	0.2	-0.5	-0.2	0.0
H16	2.524	1.955	2.563	2.524	1.955	2.563	-0.6	-0.6	-0.6	0.0
H17	-1.177	1.273	-2.267	-1.177	1.273	-2.267	0.2	1.0	0.0	0.0
H18	0.478	0.642	-2.453	0.478	0.642	-2.453	-1.5	-3.1	0.7	0.0
H19	-0.164	-1.374	-1.181	-0.164	-1.374	-1.181	-7.7	-1.1	5.9	0.0
H20	-0.294	-1.377	-3.661	-0.294	-1.377	-3.661	0.0	-2.8	-7.1	0.0
H21	-1.961	-0.795	-3.584	-1.961	-0.795	-3.584	1.8	0.4	2.3	0.0
H22	-1.558	-2.398	-2.976	-1.558	-2.398	-2.976	0.2	-0.7	1.9	0.0
H23	-2.552	-1.835	-0.680	-2.552	-1.835	-0.680	-32.3	-95.0	-21.9	0.0
H24	-2.028	-0.375	0.162	-2.028	-0.375	0.162	-41.6	-90.2	-197.9	0.0
H25	-3.004	-0.248	-1.303	-3.004	-0.248	-1.303	-65.4	27.7	-71.0	0.0

Sum of the work: 24.6 kJ/mol. Energy above the relaxed shape: 26.8 kJ/mol

CSC[C@H](Br)C(F)(F)F:

atom	x (Å)	y (Å)	z (Å)	x0 (Å)	y0 (Å)	z0 (Å)	Fx (kJ/mol/Å)	Fy (kJ/mol/Å)	Fz (kJ/mol/Å)	work (kJ/mol)
C1	-0.695	1.565	-1.811	-0.751	1.526	-1.801	-1051.1	-162.9	92.2	33.1
S2	-0.818	1.931	-0.118	-0.898	1.924	-0.051	-178.7	230.0	82.8	9.1
C3	0.239	0.844	0.599	0.256	0.720	0.621	244.6	-462.2	-14.7	30.6
C4	-0.322	-0.808	0.545	-0.252	-0.715	0.600	199.6	271.4	461.1	32.3
Br5	-1.778	-0.991	1.827	-1.710	-0.957	1.844	47.5	-11.2	-71.9	0.8
C6	0.831	-1.743	0.846	0.860	-1.697	0.927	-86.3	-5.3	354.1	13.0
F7	0.437	-3.108	0.987	0.441	-2.959	0.916	128.1	288.2	-66.7	24.1
F8	1.333	-1.307	2.071	1.417	-1.455	2.112	-65.1	-126.8	-52.0	5.6
F9	1.856	-1.567	0.071	1.826	-1.591	0.001	21.1	-97.2	-152.3	6.2
H10	-1.483	2.270	-2.296	-1.332	2.270	-2.338	204.8	-86.0	38.5	14.7
H11	0.191	1.493	-2.084	0.286	1.588	-2.124	756.0	14.0	-301.0	42.6
H12	-1.216	0.514	-2.006	-1.156	0.543	-2.031	106.0	179.9	26.1	5.5
H13	0.473	1.068	1.641	0.462	1.020	1.647	-16.5	9.9	-22.0	-0.2
H14	1.211	0.729	0.000	1.188	0.776	0.056	-106.9	45.5	90.7	4.8
H15	-0.584	-0.873	-0.392	-0.637	-0.991	-0.378	-202.9	-87.2	-464.8	7.3

Sum of the work: 229.3 kJ/mol. Energy above the relaxed shape: 234.3 kJ/mol

CC(=O)C[C@H]1CC[C@@H](c2ccccc2)C1:

atom	x (Å)	y (Å)	z (Å)	x0 (Å)	y0 (Å)	z0 (Å)	Fx (kJ/mol/Å)	Fy (kJ/mol/Å)	Fz (kJ/mol/Å)	work (kJ/mol)
C1	1.260	0.424	-5.093	1.255	0.435	-5.083	-28.9	-69.8	46.8	-0.1
C2	0.317	0.724	-3.926	0.336	0.726	-3.924	155.9	-16.1	15.2	1.5
O3	-0.807	1.113	-4.090	-0.801	1.107	-4.092	-54.1	12.8	-11.6	-0.2
C4	0.937	0.530	-2.529	0.922	0.530	-2.540	-132.6	106.5	-67.2	1.4
C5	-0.109	0.659	-1.442	-0.083	0.660	-1.415	127.2	-30.4	84.2	2.8
C6	-1.104	-0.496	-1.375	-1.142	-0.452	-1.385	-260.3	243.8	-153.8	11.1
C7	-1.612	-0.529	0.044	-1.601	-0.552	0.087	190.9	-176.7	166.6	6.7
C8	-0.664	0.399	0.883	-0.683	0.402	0.890	-120.2	56.3	40.3	1.4
C9	-0.350	-0.079	2.301	-0.365	-0.054	2.287	-117.9	268.0	-46.0	4.6
C10	-0.691	0.758	3.413	-0.688	0.739	3.387	33.6	-170.6	-158.2	3.7
C11	-0.405	0.259	4.665	-0.389	0.328	4.683	-92.9	320.5	162.1	11.8
C12	0.263	-0.908	4.848	0.242	-0.891	4.897	23.8	-73.0	191.4	3.8
C13	0.568	-1.683	3.763	0.572	-1.693	3.808	121.7	-203.4	151.2	4.7
C14	0.276	-1.263	2.512	0.269	-1.278	2.518	27.6	-122.0	-173.8	0.3
C15	0.512	0.587	-0.023	0.535	0.577	-0.024	74.8	86.4	-65.2	0.5
H16	2.167	1.006	-5.045	2.174	1.015	-4.990	32.3	23.6	30.8	1.1
H17	1.566	-0.646	-5.059	1.538	-0.618	-5.073	-29.5	67.4	-13.2	1.4
H18	0.772	0.677	-6.015	0.758	0.673	-6.018	-27.0	-17.0	-41.4	0.3
H19	1.744	1.252	-2.424	1.727	1.266	-2.431	4.7	21.4	2.6	0.1
H20	1.389	-0.417	-2.504	1.413	-0.448	-2.507	68.4	-142.4	4.0	3.0
H21	-0.582	1.627	-1.571	-0.592	1.622	-1.515	-41.1	-1.2	8.1	0.4
H22	-1.951	-0.271	-2.109	-1.957	-0.250	-2.075	96.5	-40.2	85.4	0.7
H23	-0.706	-1.408	-1.685	-0.679	-1.392	-1.696	95.3	-138.8	-36.8	0.4
H24	-1.460	-1.556	0.467	-1.496	-1.572	0.458	-22.1	61.0	-38.5	0.1
H25	-2.629	-0.327	0.209	-2.646	-0.276	0.214	-122.7	55.2	-5.4	2.4
H26	-1.172	1.383	0.944	-1.177	1.374	0.960	19.6	-35.8	20.7	0.3
H27	-1.198	1.689	3.238	-1.179	1.689	3.225	-4.2	16.1	9.9	-0.1
H28	-0.675	0.944	5.537	-0.649	0.959	5.521	42.4	-122.0	-101.8	0.5
H29	0.502	-1.206	5.889	0.477	-1.213	5.902	-10.6	-0.9	-91.1	-0.5
H30	1.053	-2.661	3.957	1.065	-2.643	3.966	-28.0	71.5	-36.7	0.3
H31	0.521	-1.914	1.661	0.529	-1.913	1.682	-10.4	35.0	34.6	0.3
H32	1.154	1.463	0.217	1.136	1.449	0.242	-47.1	-42.4	-4.4	0.7
H33	1.148	-0.283	0.041	1.179	-0.305	0.044	34.6	-42.7	-8.8	1.0

Sum of the work: 66.2 kJ/mol. Energy above the relaxed shape: 66.4 kJ/mol

NCCCOP(=O)(O)O:

atom	x (Å)	y (Å)	z (Å)	x0 (Å)	y0 (Å)	z0 (Å)	Fx (kJ/mol/Å)	Fy (kJ/mol/Å)	Fz (kJ/mol/Å)	work (kJ/mol)
N1	-1.266	-1.322	0.497	-1.265	-1.313	0.463	108.1	82.3	-111.0	2.3
C2	0.104	-1.817	0.546	0.105	-1.854	0.552	33.8	-202.3	-53.5	3.6
C3	1.133	-0.921	-0.119	1.132	-0.937	-0.095	24.6	-76.8	-4.5	0.5
C4	1.275	0.395	0.573	1.280	0.421	0.565	18.7	197.9	-176.6	3.3
O5	0.061	1.220	0.536	0.064	1.190	0.528	47.7	-36.6	34.9	0.5
P6	-0.438	1.770	-0.867	-0.439	1.725	-0.889	73.7	-263.2	-60.1	6.5
O7	0.650	2.115	-1.772	0.644	2.106	-1.786	-4.5	28.5	-4.0	-0.1
O8	-1.409	0.637	-1.369	-1.435	0.641	-1.391	6.2	71.1	-34.8	0.4
O9	-1.392	2.904	-0.474	-1.400	2.911	-0.476	-144.9	22.1	48.4	0.6
H10	-1.407	-0.666	1.225	-1.420	-0.644	1.207	-31.9	60.1	69.9	0.2
H11	-1.916	-2.047	0.568	-1.941	-2.055	0.586	-99.1	-113.8	24.7	1.9
H12	0.398	-2.039	1.570	0.389	-2.053	1.589	15.4	9.6	20.0	0.1
H13	0.136	-2.826	0.021	0.112	-2.809	0.028	-15.8	115.5	49.5	1.3
H14	0.873	-0.824	-1.187	0.897	-0.801	-1.152	27.0	22.8	39.9	1.3
H15	2.141	-1.414	-0.050	2.107	-1.428	-0.050	-86.2	29.0	-13.1	1.3
H16	2.082	0.994	0.082	2.068	0.992	0.078	-58.3	-44.5	38.5	0.4
H17	1.492	0.327	1.603	1.514	0.315	1.624	22.5	-36.8	112.2	1.6
H18	-1.476	-0.172	-0.806	-1.462	-0.165	-0.799	17.4	1.6	31.2	0.2
H19	-0.966	3.728	-0.591	-0.952	3.754	-0.584	45.7	133.1	-11.7	2.0

Sum of the work: 28.1 kJ/mol. Energy above the relaxed shape: 27.9 kJ/mol